Vibrations (calculated, isolated molecules, harmonic):

O=C(O)/C=C\C=C\c1ccc([N+](=O)[O-])cc1, C11H9NO4

Harmonic vibrations (cm^-1): 20, 43, 49, 55, 65, 139, 153, 163, 244, 252, 301, 329, 391, 401, 417, 492, 507, 534, 555, 611, 640, 675, 691, 723, 741, 768, 835, 844, 846, 863, 880, 897, 905, 983, 992, 998, 1031, 1032, 1119, 1127, 1134, 1170, 1202, 1228, 1255, 1298, 1324, 1336, 1345, 1354, 1384, 1437, 1471, 1534, 1582, 1638, 1645, 1655, 1678, 1786, 3142, 3152, 3187, 3202, 3213, 3226, 3235, 3236, 3774
Zero-point energy: 485.3 kJ/mol
Entropy at 298.15 K (vibrations below 60 cm^-1 counted as 60): 507.3 J/(mol K)
Rotational constants (GHz): 1.738, 0.167, 0.152

O=C(O)/C=C/C=C/c1cccs1, C9H8O2S

Harmonic vibrations (cm^-1): 39, 56, 58, 95, 141, 194, 242, 265, 309, 351, 476, 502, 507, 581, 605, 635, 670, 705, 712, 739, 768, 828, 858, 874, 895, 918, 958, 962, 1027, 1064, 1100, 1134, 1180, 1226, 1239, 1270, 1308, 1321, 1330, 1382, 1410, 1468, 1557, 1658, 1678, 1792, 3148, 3156, 3166, 3201, 3211, 3228, 3256, 3776
Zero-point energy: 390.2 kJ/mol
Entropy at 298.15 K (vibrations below 60 cm^-1 counted as 60): 449.6 J/(mol K)
Rotational constants (GHz): 3.425, 0.249, 0.233

O=C(O)/C=C/C=C\c1cccs1, C9H8O2S

Harmonic vibrations (cm^-1): 21, 39, 59, 124, 160, 169, 226, 250, 329, 421, 472, 525, 535, 580, 609, 646, 671, 712, 723, 734, 767, 794, 850, 874, 885, 919, 959, 973, 1014, 1063, 1084, 1104, 1154, 1222, 1241, 1269, 1313, 1332, 1370, 1384, 1446, 1478, 1549, 1644, 1674, 1794, 3151, 3170, 3191, 3199, 3210, 3229, 3255, 3776
Zero-point energy: 390.8 kJ/mol
Entropy at 298.15 K (vibrations below 60 cm^-1 counted as 60): 445.7 J/(mol K)
Rotational constants (GHz): 2.179, 0.352, 0.303

O=C(O)/C=C\C=C/c1cccs1, C9H8O2S

Harmonic vibrations (cm^-1): 23, 35, 57, 99, 154, 190, 238, 317, 322, 422, 494, 519, 554, 578, 616, 656, 673, 710, 725, 763, 784, 811, 841, 858, 871, 889, 919, 994, 1020, 1057, 1078, 1101, 1158, 1202, 1239, 1273, 1312, 1337, 1368, 1408, 1458, 1495, 1550, 1632, 1665, 1787, 3156, 3176, 3210, 3211, 3224, 3228, 3254, 3776
Zero-point energy: 391.7 kJ/mol
Entropy at 298.15 K (vibrations below 60 cm^-1 counted as 60): 443.9 J/(mol K)
Rotational constants (GHz): 2.881, 0.321, 0.290

O=C(O)C/C=C/C=C/Br, C6H7BrO2

Harmonic vibrations (cm^-1): 34, 42, 71, 108, 161, 219, 244, 332, 354, 433, 521, 553, 635, 660, 758, 773, 839, 897, 947, 955, 1005, 1108, 1147, 1164, 1198, 1238, 1293, 1307, 1332, 1341, 1418, 1457, 1632, 1709, 1822, 3035, 3104, 3146, 3174, 3178, 3214, 3770
Zero-point energy: 313.0 kJ/mol
Entropy at 298.15 K (vibrations below 60 cm^-1 counted as 60): 427.3 J/(mol K)
Rotational constants (GHz): 6.288, 0.236, 0.231

O=C(O)C/C=C/C=C\Br, C6H7BrO2

Harmonic vibrations (cm^-1): 28, 36, 84, 104, 155, 220, 288, 362, 441, 495, 521, 585, 636, 660, 699, 717, 833, 897, 938, 956, 1002, 1098, 1116, 1158, 1203, 1238, 1289, 1315, 1331, 1362, 1420, 1457, 1631, 1708, 1820, 3033, 3107, 3156, 3167, 3174, 3237, 3772
Zero-point energy: 313.7 kJ/mol
Entropy at 298.15 K (vibrations below 60 cm^-1 counted as 60): 423.6 J/(mol K)
Rotational constants (GHz): 3.391, 0.303, 0.287